Reaction thermochemistry (computed, gas phase, 298.15 K, ±3 kJ/mol)

reaction	type	reaction enthalpy (kJ/mol)
COc1cc(O)[nH]n1 + ClCl (chlorine) ⇌ Oc1cc(OCCl)n[nH]1 + Cl (hydrogen chloride)	chlorination of a saturated carbon	-123.1
COc1cc(O)[nH]n1 + ClCl (chlorine) ⇌ COc1n[nH]c(O)c1Cl + Cl (hydrogen chloride)	chlorination of the aromatic ring	-108.7
COc1cc(O)[nH]n1 + O[N+](=O)[O-] (nitric acid) ⇌ COc1n[nH]c(O)c1[N+](=O)[O-] + O (water)	nitration of the aromatic ring with nitric acid	-139.6
OCc1ncccc1O + ClCl (chlorine) ⇌ Oc1cccnc1C(O)Cl + Cl (hydrogen chloride)	chlorination of a saturated carbon	-146.0
OCc1ncccc1O ⇌ O=Cc1ncccc1O + [H][H] (hydrogen)	loss of hydrogen from the alcohol	48.5
OCc1ncccc1O + ClCl (chlorine) ⇌ OCc1nc(Cl)ccc1O + Cl (hydrogen chloride)	chlorination of the aromatic ring	-129.9
OCc1ncccc1O + O[N+](=O)[O-] (nitric acid) ⇌ O=[N+]([O-])c1cnc(CO)c(O)c1 + O (water)	nitration of the aromatic ring with nitric acid	-118.9